Tautomeric equilibria (calculated, gas phase, 298.15 K, machine-learned potential, ±2 kJ/mol):

| tautomer A | tautomer B | ΔH (A to B) (kJ/mol) | ΔG (A to B) (kJ/mol) |
| --- | --- | --- | --- |
| CS(=O)(=O)C1C=C(Br)OC1=O | CS(=O)(=O)c1cc(Br)oc1O | 17 | 18 |
| NC(O)=C1CN1 | NC(=O)C1CN1 | -164 | -163 |
| N=C(O)C1CN1 | NC(=O)C1CN1 | -54 | -57 |
| C=CCOC(=O)C(=N)C(O)O | C=CCOC(=O)C(N)C(=O)O | -91 | -87 |
| C=CCOC(O)C(=N)C(=O)O | C=CCOC(=O)C(N)C(=O)O | -89 | -89 |
| C=CCOC(O)=C(N)C(=O)O | C=CCOC(=O)C(N)C(=O)O | -37 | -37 |
| C=CCOC(=O)C(N)=C(O)O | C=CCOC(=O)C(N)C(=O)O | -25 | -26 |